**Reaction thermochemistry, computed (isolated molecules, 298.15 K, machine-learned potential, ±3 kJ/mol)**

| reaction | type | ΔH (kJ/mol) |
| --- | --- | --- |
| Nc1ccc(P(=O)(O)O)cc1 + chlorine, ClCl → Nc1ccc(P(=O)(O)O)c(Cl)c1 + hydrogen chloride, Cl | chlorination of the aromatic ring | -117 |
| O=C(O)Cc1ccc(O)cc1 + methanol, CO → COC(=O)Cc1ccc(O)cc1 + water, O | esterification with methanol | -21 |
| O=C(O)c1ccc(C(F)(F)F)cc1 + nitric acid, O[N+](=O)[O-] → O=C(O)c1ccc(C(F)(F)F)c([N+](=O)[O-])c1 + water, O | nitration of the aromatic ring with nitric acid | -87 |
| O=C(O)c1ccc(C2CC2)cc1 + hydrogen, [H][H] → CC(C)c1ccc(C(=O)O)cc1 | opening of the three-membered ring with hydrogen | -152 |
| O=C(O)c1ccc(C2CCC2)cc1 + chlorine, ClCl → O=C(O)c1ccc(C2CCC2)c(Cl)c1 + hydrogen chloride, Cl | chlorination of the aromatic ring | -122 |
| O=C(O)c1ccc(O)cc1 + nitric acid, O[N+](=O)[O-] → O=C(O)c1ccc(O)cc1[N+](=O)[O-] + water, O | nitration of the aromatic ring with nitric acid | -90 |